Conformers, computed (gas phase, atoms numbered as in the SMILES, hydrogens last, from a machine-learned potential, ±0.1 kcal/mol)

**NC(=O)CC(=S)C1CC1**

{"conformer": "1", "shape": "H10-N1-C2-O3 -10°; N1-C2-C4-C5 -78°; C2-C4-C5-S6 102°; C4-C5-C7-C8 147°", "energy_above_the_lowest_kcal_per_mol": 0.00}
{"conformer": "2", "shape": "H10-N1-C2-O3 166°; N1-C2-C4-C5 72°; C2-C4-C5-S6 -83°; C4-C5-C7-C8 40°", "energy_above_the_lowest_kcal_per_mol": 0.17}

**NC(=O)CC(=S)Cc1ccccc1**

{"conformer": "1", "shape": "H14-N1-C2-O3 8°; N1-C2-C4-C5 93°; C2-C4-C5-S6 -105°; C4-C5-C7-C8 66°; C5-C7-C8-C9 -100°", "energy_above_the_lowest_kcal_per_mol": 0.00}
{"conformer": "2", "shape": "H14-N1-C2-O3 -8°; N1-C2-C4-C5 -51°; C2-C4-C5-S6 98°; C4-C5-C7-C8 79°; C5-C7-C8-C9 -99°", "energy_above_the_lowest_kcal_per_mol": 1.10}
{"conformer": "3", "shape": "H14-N1-C2-O3 5°; N1-C2-C4-C5 -172°; C2-C4-C5-S6 -125°; C4-C5-C7-C8 48°; C5-C7-C8-C9 -103°", "energy_above_the_lowest_kcal_per_mol": 1.51}

**NC(=O)CC(=S)Oc1ccccc1**

{"conformer": "1", "shape": "H14-N1-C2-O3 -2°; N1-C2-C4-C5 48°; C2-C4-C5-S6 -87°; C4-C5-O7-C8 -178°; C5-O7-C8-C9 92°", "energy_above_the_lowest_kcal_per_mol": 0.00}
{"conformer": "2", "shape": "H14-N1-C2-O3 -178°; N1-C2-C4-C5 -53°; C2-C4-C5-S6 89°; C4-C5-O7-C8 176°; C5-O7-C8-C9 -89°", "energy_above_the_lowest_kcal_per_mol": 0.01}
{"conformer": "3", "shape": "H14-N1-C2-O3 -171°; N1-C2-C4-C5 44°; C2-C4-C5-S6 105°; C4-C5-O7-C8 176°; C5-O7-C8-C9 -82°", "energy_above_the_lowest_kcal_per_mol": 0.71}
{"conformer": "4", "shape": "H14-N1-C2-O3 5°; N1-C2-C4-C5 -174°; C2-C4-C5-S6 -105°; C4-C5-O7-C8 -168°; C5-O7-C8-C9 79°", "energy_above_the_lowest_kcal_per_mol": 1.27}

**NC(=S)CCO**

{"conformer": "1", "shape": "H7-N1-C2-S3 -180°; N1-C2-C4-C5 179°; C2-C4-C5-O6 -68°; C4-C5-O6-H13 70°", "energy_above_the_lowest_kcal_per_mol": 0.00}
{"conformer": "2", "shape": "H7-N1-C2-S3 175°; N1-C2-C4-C5 50°; C2-C4-C5-O6 -72°; C4-C5-O6-H13 178°; hydrogen bond N1-H···O6 2.04 Å", "energy_above_the_lowest_kcal_per_mol": 0.40}
{"conformer": "3", "shape": "H7-N1-C2-S3 -1°; N1-C2-C4-C5 107°; C2-C4-C5-O6 -178°; C4-C5-O6-H13 -74°", "energy_above_the_lowest_kcal_per_mol": 2.97}
{"conformer": "4", "shape": "H7-N1-C2-S3 -178°; N1-C2-C4-C5 124°; C2-C4-C5-O6 178°; C4-C5-O6-H13 72°", "energy_above_the_lowest_kcal_per_mol": 3.71}